**Bond dissociation enthalpy by substituent, calculated (isolated molecules, 298.15 K, machine-learned potential, ±0.02 eV)**

{"substituent": "mercapto", "molecule": "SC1CN(S)CCO1", "product": "SC1[CH]N(S)CCO1 + [H]", "bond_dissociation_enthalpy_ev": 3.923}
{"substituent": "phenyl", "molecule": "SN1CCOC(c2ccccc2)C1", "product": "SN1[CH]C(c2ccccc2)OCC1 + [H]", "bond_dissociation_enthalpy_ev": 4.028}
{"substituent": "benzyl", "molecule": "SN1CCOC(Cc2ccccc2)C1", "product": "SN1[CH]C(Cc2ccccc2)OCC1 + [H]", "bond_dissociation_enthalpy_ev": 4.034}
{"substituent": "dimethylamino", "molecule": "CN(C)C1CN(S)CCO1", "product": "CN(C)C1[CH]N(S)CCO1 + [H]", "bond_dissociation_enthalpy_ev": 4.053}
{"substituent": "acetamido", "molecule": "CC(=O)NC1CN(S)CCO1", "product": "CC(=O)NC1[CH]N(S)CCO1 + [H]", "bond_dissociation_enthalpy_ev": 4.072}
{"substituent": "methoxycarbonyl", "molecule": "COC(=O)C1CN(S)CCO1", "product": "COC(=O)C1[CH]N(S)CCO1 + [H]", "bond_dissociation_enthalpy_ev": 4.099}
{"substituent": "acetyl", "molecule": "CC(=O)C1CN(S)CCO1", "product": "CC(=O)C1[CH]N(S)CCO1 + [H]", "bond_dissociation_enthalpy_ev": 4.100}
{"substituent": "methylthio", "molecule": "CSC1CN(S)CCO1", "product": "CSC1[CH]N(S)CCO1 + [H]", "bond_dissociation_enthalpy_ev": 4.100}
{"substituent": "aminomethyl", "molecule": "NCC1CN(S)CCO1", "product": "NCC1[CH]N(S)CCO1 + [H]", "bond_dissociation_enthalpy_ev": 4.101}
{"substituent": "hydroxy", "molecule": "OC1CN(S)CCO1", "product": "OC1[CH]N(S)CCO1 + [H]", "bond_dissociation_enthalpy_ev": 4.107}
{"substituent": "isopropyl", "molecule": "CC(C)C1CN(S)CCO1", "product": "CC(C)C1[CH]N(S)CCO1 + [H]", "bond_dissociation_enthalpy_ev": 4.110}
{"substituent": "H", "molecule": "SN1CCOCC1", "product": "SN1[CH]COCC1 + [H]", "bond_dissociation_enthalpy_ev": 4.111}
{"substituent": "carbamoyl", "molecule": "NC(=O)C1CN(S)CCO1", "product": "NC(=O)C1[CH]N(S)CCO1 + [H]", "bond_dissociation_enthalpy_ev": 4.117}
{"substituent": "ethynyl", "molecule": "C#CC1CN(S)CCO1", "product": "C#CC1[CH]N(S)CCO1 + [H]", "bond_dissociation_enthalpy_ev": 4.128}
{"substituent": "carboxy", "molecule": "O=C(O)C1CN(S)CCO1", "product": "O=C(O)C1[CH]N(S)CCO1 + [H]", "bond_dissociation_enthalpy_ev": 4.146}
{"substituent": "acetoxy", "molecule": "CC(=O)OC1CN(S)CCO1", "product": "CC(=O)OC1[CH]N(S)CCO1 + [H]", "bond_dissociation_enthalpy_ev": 4.152}
{"substituent": "amino", "molecule": "NC1CN(S)CCO1", "product": "NC1[CH]N(S)CCO1 + [H]", "bond_dissociation_enthalpy_ev": 4.184}
{"substituent": "formyl", "molecule": "O=CC1CN(S)CCO1", "product": "O=CC1[CH]N(S)CCO1 + [H]", "bond_dissociation_enthalpy_ev": 4.191}
{"substituent": "ethyl", "molecule": "CCC1CN(S)CCO1", "product": "CCC1[CH]N(S)CCO1 + [H]", "bond_dissociation_enthalpy_ev": 4.200}
{"substituent": "trifluoromethyl", "molecule": "FC(F)(F)C1CN(S)CCO1", "product": "FC(F)(F)C1[CH]N(S)CCO1 + [H]", "bond_dissociation_enthalpy_ev": 4.208}